## Computed bonds broken and formed (gas phase, 298.15 K, bond dissociation enthalpies in kJ/mol, ±2 kJ/mol)

C#CNC(=O)NOC(C)=O + O -> C#CNO + CC(=O)ONC=O
Broken: N-C in C#CNC(=O)NOC(C)=O 321.7, O-H in O 496.4
Formed: N-O in C#CNO 181.1, C-H in CC(=O)ONC=O 389.9
ΔH = 818.1 - 571.0 = 247.1 kJ/mol

C=C(C)NC(=O)NC(N)=O + O -> C=C(C)NC(=O)O + NC(N)=O
Broken: C-N in C=C(C)NC(=O)NC(N)=O 420.0, O-H in O 496.4
Formed: C-O in C=C(C)NC(=O)O 452.7, N-H in NC(N)=O 454.2
ΔH = 916.4 - 906.9 = 9.5 kJ/mol